## Heats of reaction, computed (isolated molecules, 298.15 K, ±3 kJ/mol)

{"reaction": "CCCNC(=O)NCN + 2 water (O) ⇌ CCCNC(=O)NC[N+](=O)[O-] + 3 hydrogen ([H][H])", "type": "reverse of the reduction of the nitro group with hydrogen", "heat_of_reaction_kj_per_mol": 439, "delta_g_kj_per_mol": 423}
{"reaction": "O=C(NCCCCl)NC[N+](=O)[O-] + hydrogen chloride (Cl) ⇌ CCCNC(=O)NC[N+](=O)[O-] + chlorine (ClCl)", "type": "reverse of the chlorination of a saturated carbon", "heat_of_reaction_kj_per_mol": 120, "delta_g_kj_per_mol": 115}
{"reaction": "CCCN + O=C(O)NC[N+](=O)[O-] ⇌ CCCNC(=O)NC[N+](=O)[O-] + water (O)", "type": "reverse of the hydrolysis of the C(=O)-N bond", "heat_of_reaction_kj_per_mol": -25, "delta_g_kj_per_mol": -18}
{"reaction": "propane (CCC) + CNC(=O)NC[N+](=O)[O-] ⇌ CCCNC(=O)NC[N+](=O)[O-] + methane (C)", "type": "reverse of the exchange of groups with methane", "heat_of_reaction_kj_per_mol": -21, "delta_g_kj_per_mol": -11}
{"reaction": "CCCNC(=O)O + NC[N+](=O)[O-] ⇌ CCCNC(=O)NC[N+](=O)[O-] + water (O)", "type": "reverse of the hydrolysis of the C(=O)-N bond", "heat_of_reaction_kj_per_mol": -11, "delta_g_kj_per_mol": -2}
{"reaction": "CCCNC(=O)NC(Cl)[N+](=O)[O-] + hydrogen chloride (Cl) ⇌ CCCNC(=O)NC[N+](=O)[O-] + chlorine (ClCl)", "type": "reverse of the chlorination of a saturated carbon", "heat_of_reaction_kj_per_mol": 100, "delta_g_kj_per_mol": 97}
{"reaction": "ethane (CC) + CCNC(=O)NCc1ccccc1 ⇌ CCCNC(=O)NCc1ccccc1 + methane (C)", "type": "reverse of the exchange of groups with methane", "heat_of_reaction_kj_per_mol": -12, "delta_g_kj_per_mol": -8}
{"reaction": "CCCNC(=O)NCc1ccc([N+](=O)[O-])cc1 + water (O) ⇌ CCCNC(=O)NCc1ccccc1 + nitric acid (O[N+](=O)[O-])", "type": "reverse of the nitration of the aromatic ring with nitric acid", "heat_of_reaction_kj_per_mol": 130, "delta_g_kj_per_mol": 123}
{"reaction": "CC(Cl)CNC(=O)NCc1ccccc1 + hydrogen chloride (Cl) ⇌ CCCNC(=O)NCc1ccccc1 + chlorine (ClCl)", "type": "reverse of the chlorination of a saturated carbon", "heat_of_reaction_kj_per_mol": 140, "delta_g_kj_per_mol": 135}
{"reaction": "CCCNC(=O)NCc1ccc(Cl)cc1 + hydrogen chloride (Cl) ⇌ CCCNC(=O)NCc1ccccc1 + chlorine (ClCl)", "type": "reverse of the chlorination of the aromatic ring", "heat_of_reaction_kj_per_mol": 123, "delta_g_kj_per_mol": 119}
{"reaction": "CCCN + O=C(O)NCc1ccccc1 ⇌ CCCNC(=O)NCc1ccccc1 + water (O)", "type": "reverse of the hydrolysis of the C(=O)-N bond", "heat_of_reaction_kj_per_mol": -18, "delta_g_kj_per_mol": -10}
{"reaction": "CCCNC(=O)O + aminomethylbenzene (NCc1ccccc1) ⇌ CCCNC(=O)NCc1ccccc1 + water (O)", "type": "reverse of the hydrolysis of the C(=O)-N bond", "heat_of_reaction_kj_per_mol": -16, "delta_g_kj_per_mol": -5}
{"reaction": "CCC(Cl)NC(=O)NCc1ccccc1 + hydrogen chloride (Cl) ⇌ CCCNC(=O)NCc1ccccc1 + chlorine (ClCl)", "type": "reverse of the chlorination of a saturated carbon", "heat_of_reaction_kj_per_mol": 137, "delta_g_kj_per_mol": 132}
{"reaction": "CCCNC(=O)NCc1ccccc1Cl + hydrogen chloride (Cl) ⇌ CCCNC(=O)NCc1ccccc1 + chlorine (ClCl)", "type": "reverse of the chlorination of the aromatic ring", "heat_of_reaction_kj_per_mol": 127, "delta_g_kj_per_mol": 126}
{"reaction": "CC(C)CN + CCNC(=O)O ⇌ CCNC(=O)NCC(C)C + water (O)", "type": "reverse of the hydrolysis of the C(=O)-N bond", "heat_of_reaction_kj_per_mol": -14, "delta_g_kj_per_mol": -7}
{"reaction": "CCNC(=O)NC(Cl)C(C)C + hydrogen chloride (Cl) ⇌ CCNC(=O)NCC(C)C + chlorine (ClCl)", "type": "reverse of the chlorination of a saturated carbon", "heat_of_reaction_kj_per_mol": 139, "delta_g_kj_per_mol": 136}
{"reaction": "CC(C)CNC(=O)NCCCl + hydrogen chloride (Cl) ⇌ CCNC(=O)NCC(C)C + chlorine (ClCl)", "type": "reverse of the chlorination of a saturated carbon", "heat_of_reaction_kj_per_mol": 128, "delta_g_kj_per_mol": 124}
{"reaction": "CC(C)CNC(=O)O + ethylamine (CCN) ⇌ CCNC(=O)NCC(C)C + water (O)", "type": "reverse of the hydrolysis of the C(=O)-N bond", "heat_of_reaction_kj_per_mol": -12, "delta_g_kj_per_mol": -5}
{"reaction": "ethane (CC) + CNC(=O)NCC(C)C ⇌ CCNC(=O)NCC(C)C + methane (C)", "type": "reverse of the exchange of groups with methane", "heat_of_reaction_kj_per_mol": -17, "delta_g_kj_per_mol": -12}
{"reaction": "CCNC(=O)NCC + fluoroform (FC(F)F) ⇌ CCNC(=O)NCC(F)(F)F + methane (C)", "type": "reverse of the exchange of groups with methane", "heat_of_reaction_kj_per_mol": -34, "delta_g_kj_per_mol": -26}
{"reaction": "CCNC(=O)NC(Cl)C(F)(F)F + hydrogen chloride (Cl) ⇌ CCNC(=O)NCC(F)(F)F + chlorine (ClCl)", "type": "reverse of the chlorination of a saturated carbon", "heat_of_reaction_kj_per_mol": 113, "delta_g_kj_per_mol": 113}
{"reaction": "CC(Cl)NC(=O)NCC(F)(F)F + hydrogen chloride (Cl) ⇌ CCNC(=O)NCC(F)(F)F + chlorine (ClCl)", "type": "reverse of the chlorination of a saturated carbon", "heat_of_reaction_kj_per_mol": 136, "delta_g_kj_per_mol": 132}
{"reaction": "ethylamine (CCN) + O=C(O)NCC(F)(F)F ⇌ CCNC(=O)NCC(F)(F)F + water (O)", "type": "reverse of the hydrolysis of the C(=O)-N bond", "heat_of_reaction_kj_per_mol": -19, "delta_g_kj_per_mol": -12}
{"reaction": "CCNC(=O)O + NCC(F)(F)F ⇌ CCNC(=O)NCC(F)(F)F + water (O)", "type": "reverse of the hydrolysis of the C(=O)-N bond", "heat_of_reaction_kj_per_mol": -4, "delta_g_kj_per_mol": 3}